Enthalpies of isomers, calculated (gas phase, 298.15 K)

C5H4F3NO2 (±0.009 eV)

isomer,relative enthalpy (eV)
O=C[C@H]1NC(=O)[C@H]1C(F)(F)F,0.050
O=C[C@H]1NC(=O)[C@@H]1C(F)(F)F,0.000

C12H13N3O (±0.03 eV)

isomer,relative enthalpy (eV)
CN(C)c1ccc2nccc(/C=N/O)c2c1,2.629
C#Cc1ccc(/N=C/N2CCC[C@H]2O)nc1,2.544
CCO/N=C/c1ccc(C)c2nccnc12,2.497
COc1ccccc1CCc1cnncn1,2.320
C[C@H](c1ccccc1)c1[nH]cnc1/C=N/O,2.134
COCC[C@](N)(C#N)c1ccc(C#N)cc1,1.786
N#Cc1ccc([C@](N)(C#N)CCCO)cc1,1.414
CC(C)(C)c1ncc(C=O)c2cncnc12,1.009
CC(=O)Nc1cc(Cc2ccccc2)n[nH]1,0.629
Nc1ccc(-c2ccnc(CCO)n2)cc1,0.542
NCc1nc(O)cc(Cc2ccccc2)n1,0.350
CC(=O)Nc1c[nH]c(Cc2ccccc2)n1,0.000

C10H19NO2 (±0.02 eV)

isomer,relative enthalpy (eV)
CC[C@H]1C[C@@H](C)C[C@H]2OOC[C@H]2N1,3.569
CC(C)(C)[C@H]1CCCC[C@@H]1[N+](=O)[O-],2.906
CO[C@H]1C[C@@H]2OCCC[C@H]2CN1C,1.549
CO[C@H]1C[C@H]2NCCC[C@@H]2[C@H]1CO,1.448
CC(=O)[C@H]1CN(C(C)(C)C)CCO1,1.417
COC(=O)[C@H]1CCN(C(C)(C)C)C1,0.844
CN(C)[C@H]1C[C@@H](C(C)(C)C)OC1=O,0.759
CO[C@H]1CCCCC[C@H]1NC(C)=O,0.737
CC(=O)O[C@H]1CCCC[C@@H]1N(C)C,0.654
CN(C)[C@@H]1CC[C@@H](CC(=O)O)CC1,0.425
CC(=O)N[C@@H]1CC[C@@H](CCO)CC1,0.151
CC(C)(C)[C@H]1CCC[C@@H](C(N)=O)O1,0.000

C12H13BrF2 (±0.011 eV)

isomer,relative enthalpy (eV)
FC(F)[C@H]1CC[C@H]1Cc1ccccc1Br,0.102
FC(F)[C@H]1CC[C@@H]1Cc1ccccc1Br,0.000